**Bonds broken and formed (calculated, gas phase, 298.15 K, bond dissociation enthalpies in kJ/mol, from a machine-learned potential, ±2 kJ/mol)**

COCOC(=O)COC(C)=O + hydrogen sulfide (S) → COCS + CC(=O)OCC(=O)O; broken C-O in COCOC(=O)COC(C)=O 382, S-H in hydrogen sulfide (S) 380; formed C-S in COCS 303, O-H in CC(=O)OCC(=O)O 466; ΔH 762 - 769 = -7 kJ/mol